# Bond dissociation enthalpies (calculated, gas phase, 298.15 K, ±0.5 kcal/mol)

## CCCNC(=O)CC

bond	radicals formed	bond dissociation enthalpy (kcal/mol)
C-C	[CH3] + [CH2]CNC(=O)CC	90.3
C-C	[CH2]C + [CH2]NC(=O)CC	82.8
C-N	[CH2]CC + CCC([NH])=O	95.4
C-N	CCC[NH] + CC[C]=O	96.0
C-C	CCCN[C]=O + [CH2]C	87.0
C-C	[CH2]C(=O)NCCC + [CH3]	86.3
C-H	[CH2]CCNC(=O)CC + [H]	101.5
C-H	C[CH]CNC(=O)CC + [H]	99.6
C-H	CC[CH]NC(=O)CC + [H]	93.5
N-H	CCC[N]C(=O)CC + [H]	106.5
C-H	C[CH]C(=O)NCCC + [H]	93.5
C-H	[CH2]CC(=O)NCCC + [H]	101.7

## CP(C)C=CO

bond	radicals formed	bond dissociation enthalpy (kcal/mol)
C-P	[CH3] + C[P]C=CO	70.3
C-P	C[P]C + [CH]=CO	89.2
C-O	[CH]=CP(C)C + [OH]	111.4
C-H	[CH2]P(C)C=CO + [H]	97.7
C-H	CP(C)[C]=CO + [H]	104.1
C-H	CP(C)C=[C]O + [H]	109.9
O-H	CP(C)C=C[O] + [H]	82.2

## CN(C)c1c(CN)cccc1C(N)=O

bond	radicals formed	bond dissociation enthalpy (kcal/mol)
C-N	[CH3] + C[N]c1c(CN)cccc1C(N)=O	70.0
C-N	C[N]C + NCc1[c]c(C(N)=O)ccc1	88.2
C-C	CN(C)c1[c]cccc1C(N)=O + [CH2]N	89.7
C-N	[CH2]c1cccc(C(N)=O)c1N(C)C + [NH2]	73.1
C-C	CN(C)c1[c]cccc1CN + N[C]=O	96.6
C-N	CN(C)c1c([C]=O)cccc1CN + [NH2]	97.1
C-H	[CH2]N(C)c1c(CN)cccc1C(N)=O + [H]	89.9
C-H	CN(C)c1c([CH]N)cccc1C(N)=O + [H]	80.7
N-H	CN(C)c1c(C[NH])cccc1C(N)=O + [H]	100.2
C-H	CN(C)c1c(CN)[c]ccc1C(N)=O + [H]	112.1
C-H	CN(C)c1c(CN)c[c]cc1C(N)=O + [H]	113.1
C-H	CN(C)c1c(C(N)=O)[c]ccc1CN + [H]	111.5
N-H	CN(C)c1c(CN)cccc1C([NH])=O + [H]	110.1

## COc1ccc(S(C)(=O)=O)s1

bond	radicals formed	bond dissociation enthalpy (kcal/mol)
C-O	[CH3] + CS(=O)(=O)c1ccc([O])s1	53.0
C-O	C[O] + CS(=O)(=O)c1cc[c]s1	103.5
C-S	COc1cc[c]s1 + C[S](=O)=O	87.7
C-S	COc1ccc([S](=O)=O)s1 + [CH3]	72.2
C-H	[CH2]Oc1ccc(S(C)(=O)=O)s1 + [H]	98.8
C-H	COc1[c]cc(S(C)(=O)=O)s1 + [H]	116.5
C-H	COc1c[c]c(S(C)(=O)=O)s1 + [H]	116.9
C-H	[CH2]S(=O)(=O)c1ccc(OC)s1 + [H]	103.6

## C#Cc1cccc(CC=O)c1

bond	radicals formed	bond dissociation enthalpy (kcal/mol)
C-C	[C]#C + O=CCc1c[c]ccc1	139.7
C-C	C#Cc1c[c]ccc1 + [CH2]C=O	95.5
C-C	C#Cc1cccc([CH2])c1 + [CH]=O	71.0
C-H	[C]#Cc1cccc(CC=O)c1 + [H]	131.1
C-H	C#Cc1[c]ccc(CC=O)c1 + [H]	114.3
C-H	C#Cc1c[c]cc(CC=O)c1 + [H]	113.1
C-H	C#Cc1cc[c]c(CC=O)c1 + [H]	113.2
C-H	C#Cc1cccc([CH]C=O)c1 + [H]	82.8
C-H	C#Cc1cccc(C[C]=O)c1 + [H]	89.5
C-H	C#Cc1[c]c(CC=O)ccc1 + [H]	114.0

## O=CN(CCO)Cc1cccs1

bond	radicals formed	bond dissociation enthalpy (kcal/mol)
C-N	[CH]=O + OCC[N]Cc1cccs1	94.3
C-N	O=C[N]Cc1cccs1 + [CH2]CO	96.7
C-C	[CH2]N(C=O)Cc1cccs1 + [CH2]O	82.2
C-O	[CH2]CN(C=O)Cc1cccs1 + [OH]	96.1
C-N	O=C[N]CCO + [CH2]c1cccs1	78.9
C-C	[CH2]N(C=O)CCO + [c]1cccs1	101.4
C-H	O=[C]N(CCO)Cc1cccs1 + [H]	95.3
C-H	O=CN([CH]CO)Cc1cccs1 + [H]	94.6
C-H	O=CN(C[CH]O)Cc1cccs1 + [H]	92.7
O-H	[O]CCN(C=O)Cc1cccs1 + [H]	107.1
C-H	O=CN([CH]c1cccs1)CCO + [H]	85.4
C-H	O=CN(CCO)Cc1[c]ccs1 + [H]	115.9
C-H	O=CN(CCO)Cc1c[c]cs1 + [H]	115.5
C-H	O=CN(CCO)Cc1cc[c]s1 + [H]	117.9